Deprotonation enthalpies of CC(=O)Oc1cccc(NC(=O)CC#N)c1 (computed, isolated molecules, 298.15 K, ±0.6 kcal/mol):

ion formed: atom | deprotonation enthalpy (kcal/mol)
- CC(=O)Oc1cccc([N-]C(=O)CC#N)c1: N | 333.3
- CC(=O)Oc1cccc(NC(=O)[CH-]C#N)c1: C | 334.5
- [CH2-]C(=O)Oc1cccc(NC(=O)CC#N)c1: C | 356.5